## Isomers, calculated (isolated molecules, 298.15 K)

### C8H12O3 (±0.009 eV)

isomer: enthalpy above the lowest of these (eV)
C=C[C@H](OC)O/C=C\[C@H]1CO1: 0.000
C=C[C@H](OC)O/C=C\[C@@H]1CO1: 0.017
C=C[C@H](OC)O/C=C/[C@H]1CO1: 0.047
C=C[C@H](OC)O/C=C/[C@@H]1CO1: 0.094

### C6H15N3O2 (±0.02 eV)

CC(=O)N[C@](N)(O)CN(C)C: 0.000
CN(C)CNC(=O)NCCO: 0.262
C[C@H](CCN(C)C)N[N+](=O)[O-]: 3.795